Computed bonds broken and formed (isolated molecules, 298.15 K, bond dissociation enthalpies in kcal/mol, from a machine-learned potential, ±0.5 kcal/mol)

CC(C)CN=CCCO + bromine, BrBr → OCCC=NCBr + CC(C)Br: ΔH -5.5 kcal/mol
  broken: C-C in CC(C)CN=CCCO 78.0, Br-Br in bromine, BrBr 46.0
  formed: C-Br in OCCC=NCBr 58.3, C-Br in CC(C)Br 71.2